Reaction enthalpies from bond strengths (calculated, isolated molecules, 298.15 K, bond dissociation enthalpies in kJ/mol, from a machine-learned potential, ±2 kJ/mol):

NCc1cc(F)[nH]n1 + CCl → C + NC(Cl)c1cc(F)[nH]n1: ΔH -39.9 kJ/mol
  broken: H-C in NCc1cc(F)[nH]n1 338.9, C-Cl in CCl 349.7
  formed: H-C in C 438.0, C-Cl in NC(Cl)c1cc(F)[nH]n1 290.5

Nc1cc(Br)n[nH]1 + S → Nc1cc(S)n[nH]1 + Br: ΔH -14.7 kJ/mol
  broken: C-Br in Nc1cc(Br)n[nH]1 353.3, S-H in S 380.5
  formed: C-S in Nc1cc(S)n[nH]1 383.8, Br-H in Br 364.7

Nc1cc(F)n[nH]1 + CCl → C + Nc1[nH]nc(F)c1Cl: ΔH -4.8 kJ/mol
  broken: H-C in Nc1cc(F)n[nH]1 511.6, C-Cl in CCl 349.7
  formed: H-C in C 438.0, C-Cl in Nc1[nH]nc(F)c1Cl 428.1

O=Cc1cc(F)[nH]n1 + F → Fc1cc(F)[nH]n1 + C=O: ΔH 93.4 kJ/mol
  broken: C-C in O=Cc1cc(F)[nH]n1 432.1, F-H in F 570.3
  formed: C-F in Fc1cc(F)[nH]n1 540.5, C-H in C=O 368.5

OCc1cc(S)[nH]n1 + F → FCc1cc(S)[nH]n1 + O: ΔH 1.2 kJ/mol
  broken: C-O in OCc1cc(S)[nH]n1 350.1, F-H in F 570.3
  formed: C-F in FCc1cc(S)[nH]n1 422.8, O-H in O 496.4